# Computed bond strengths (gas phase, 298.15 K, machine-learned potential, ±0.02 eV)

## O=C(O)c1csc(Cc2ccccc2)n1

| bond | radicals formed | bond dissociation enthalpy (eV) |
| --- | --- | --- |
| C-O | O=[C]c1csc(Cc2ccccc2)n1 + [OH] | 4.805 |
| C-C | O=[C]O + [c]1csc(Cc2ccccc2)n1 | 4.697 |
| C-C | O=C(O)c1cs[c]n1 + [CH2]c1ccccc1 | 4.083 |
| C-C | [CH2]c1nc(C(=O)O)cs1 + [c]1ccccc1 | 3.938 |
| O-H | [O]C(=O)c1csc(Cc2ccccc2)n1 + [H] | 4.820 |
| C-H | O=C(O)c1[c]sc(Cc2ccccc2)n1 + [H] | 5.230 |
| C-H | O=C(O)c1csc([CH]c2ccccc2)n1 + [H] | 3.507 |
| C-H | O=C(O)c1csc(Cc2[c]cccc2)n1 + [H] | 4.899 |
| C-H | O=C(O)c1csc(Cc2c[c]ccc2)n1 + [H] | 4.898 |
| C-H | O=C(O)c1csc(Cc2cc[c]cc2)n1 + [H] | 4.906 |

## CC#CC=C(C(C)C)C1CC1

| bond | radicals formed | bond dissociation enthalpy (eV) |
| --- | --- | --- |
| C-C | [CH3] + [C]#CC=C(C(C)C)C1CC1 | 5.154 |
| C-C | [C]#CC + [CH]=C(C(C)C)C1CC1 | 6.033 |
| C-C | CC#CC=[C]C1CC1 + C[CH]C | 4.212 |
| C-C | CC#CC=C([CH]C)C1CC1 + [CH3] | 3.095 |
| C-C | CC#CC=[C]C(C)C + [CH]1CC1 | 4.745 |
| C-H | [CH2]C#CC=C(C(C)C)C1CC1 + [H] | 3.781 |
| C-H | CC#C[C]=C(C(C)C)C1CC1 + [H] | 4.363 |
| C-H | CC#CC=C([C](C)C)C1CC1 + [H] | 3.631 |
| C-H | [CH2]C(C)C(=CC#CC)C1CC1 + [H] | 4.411 |
| C-H | CC#CC=C([C]1CC1)C(C)C + [H] | 3.977 |
| C-H | CC#CC=C(C(C)C)C1[CH]C1 + [H] | 4.689 |

## Fc1nnnn1CCl

| bond | radicals formed | bond dissociation enthalpy (eV) |
| --- | --- | --- |
| C-F | [F] + ClCn1[c]nnn1 | 5.601 |
| C-N | FC1=NN=N[N]1 + [CH2]Cl | 3.810 |
| C-Cl | [CH2]n1nnnc1F + [Cl] | 3.303 |
| C-H | Fc1nnnn1[CH]Cl + [H] | 4.209 |